**Reaction thermochemistry, calculated (gas phase, 298.15 K, machine-learned potential, ±0.6 kcal/mol)**

reaction: type | ΔH (kcal/mol)
COCC(C)(OC)OC + methane, C = ethane, CC + COCC(OC)OC: exchange of groups with methane | 7.5
COCC(C)(OC)OC + chlorine, ClCl = COC(C)(COCCl)OC + hydrogen chloride, Cl: chlorination of a saturated carbon | -31.3
COCC(C)(OC)OC + chlorine, ClCl = COC(Cl)C(C)(OC)OC + hydrogen chloride, Cl: chlorination of a saturated carbon | -30.4
COCC(C)(OC)OC + methane, C = dimethyl ether, COC + COC(C)(C)OC: exchange of groups with methane | 4.0
COCCC(OC)OC + methane, C = CCCOC + COCOC: exchange of groups with methane | 6.9
COCCC(OC)OC + methane, C = CCOC + COC(C)OC: exchange of groups with methane | 2.5
COCCC(OC)OC + chlorine, ClCl = COCCC(OC)OCCl + hydrogen chloride, Cl: chlorination of a saturated carbon | -32.2
COCCC(OC)OC + chlorine, ClCl = COC(CCOCCl)OC + hydrogen chloride, Cl: chlorination of a saturated carbon | -31.8
isopropenylacetylene, C#CC(=C)C + 1,3-butadiene, C=CC=C = C#CC1(C)CC=CCC1: Diels-Alder reaction with 1,3-butadiene | -37.4
isopropenylacetylene, C#CC(=C)C + hydrogen chloride, Cl = C#CC(C)CCl: addition of hydrogen chloride to the C=C bond | -11.1
isopropenylacetylene, C#CC(=C)C + hydrogen, [H][H] = isoprene, C=CC(=C)C: hydrogenation of the C#C bond to C=C | -42.6
isopropenylacetylene, C#CC(=C)C + hydrogen chloride, Cl = C#CC(C)(C)Cl: addition of hydrogen chloride to the C=C bond | -12.2